Calculated proton affinities (isolated molecules, 298.15 K, machine-learned potential, ±0.5 kcal/mol)

CC1CCC1C(N)=O

ion formed,atom,proton affinity (kcal/mol)
CC1CCC1C(N)=[OH+],O,213.7

CC1CCC1CC(=O)O

ion formed,atom,proton affinity (kcal/mol)
CC1CCC1CC(O)=[OH+],O,196.6

CCC1CCC1C#N

ion formed,atom,proton affinity (kcal/mol)
CCC1CCC1C#[NH+],N,195.8

CCC1CCC1P(C)C

ion formed,atom,proton affinity (kcal/mol)
CCC1CCC1[PH+](C)C,P,233.8

CN(C)C1CCC1C1CCC1

ion formed,atom,proton affinity (kcal/mol)
C[NH+](C)C1CCC1C1CCC1,N,233.4

CN(C)C1CCC1c1ccc([N+](=O)[O-])cc1

ion formed,atom,proton affinity (kcal/mol)
C[NH+](C)C1CCC1c1ccc([N+](=O)[O-])cc1,N,226.6

COC(=O)C1CCC1C

ion formed,atom,proton affinity (kcal/mol)
COC(=[OH+])C1CCC1C,O,202.8

COC(=O)C1CCC1CO

ion formed,atom,proton affinity (kcal/mol)
COC(=[OH+])C1CCC1CO,O,216.5
C[OH+]C(=O)C1CCC1CO,O,201.4

COC(=O)C1CCC1[SiH3]

ion formed,atom,proton affinity (kcal/mol)
COC(=[OH+])C1CCC1[SiH3],O,202.6
C[OH+]C(=O)C1CCC1[SiH3],O,185.3

COC(=O)C1CCC1c1ccccc1

ion formed,atom,proton affinity (kcal/mol)
COC(=[OH+])C1CCC1c1ccccc1,O,208.3
C[OH+]C(=O)C1CCC1c1ccccc1,O,192.9

COC1CCC1CN

ion formed,atom,proton affinity (kcal/mol)
COC1CCC1C[NH3+],N,231.4